## Heats of reaction (computed, isolated molecules, 298.15 K, ±3 kJ/mol)

reaction                                                                                        type                                          ΔH (kJ/mol)
COCCC(O)=CCCl + bromine, BrBr → COCCC(O)(Br)C(Br)CCl                                            addition of bromine to the C=C bond           -101.8
COc1ccc(C=C(O)CCO)cc1 + methane, C → 1-propanol, CCCO + COc1ccc(C=CO)cc1                        exchange of groups with methane               41.1
COc1ccc(CC(O)=CN(C)C)cc1 + chlorine, ClCl → COc1ccc(CC(O)=CN(C)C)cc1Cl + hydrogen chloride, Cl  chlorination of the aromatic ring             -116.4
CP(C)CC(O)=CCCl + hydrogen bromide, Br → CP(C)CC(O)C(Br)CCl                                     addition of hydrogen bromide to the C=C bond  -47.8
CS(=O)(=O)C=C(O)CC(F)(F)F + hydrogen bromide, Br → CS(=O)(=O)CC(O)(Br)CC(F)(F)F                 addition of hydrogen bromide to the C=C bond  -38.5
CS(=O)(=O)CC(O)=CC1CC1 + water, O → CS(=O)(=O)CC(O)C(O)C1CC1                                    addition of water to the C=C bond             -26.1